Reaction enthalpies from bond strengths, calculated (isolated molecules, 298.15 K, bond dissociation enthalpies in kcal/mol, ±0.5 kcal/mol):

Cc1cn[nH]c1 + Cl (hydrogen chloride) -> ClCc1cn[nH]c1 + [H][H] (hydrogen): ΔH 16.8 kcal/mol
  broken: C-H in Cc1cn[nH]c1 91.1, Cl-H in Cl (hydrogen chloride) 103.0
  formed: C-Cl in ClCc1cn[nH]c1 73.2, H-H in [H][H] (hydrogen) 104.1

OC(=Cc1ccncc1)Cc1ccc(Cl)cc1 + N (ammonia) -> NCl + OC(=Cc1ccncc1)Cc1ccccc1: ΔH 29.9 kcal/mol
  broken: Cl-C in OC(=Cc1ccncc1)Cc1ccc(Cl)cc1 97.1, N-H in N (ammonia) 107.2
  formed: Cl-N in NCl 61.3, C-H in OC(=Cc1ccncc1)Cc1ccccc1 113.1

O=[N+]([O-])c1ccc(CO)nc1 + Cl (hydrogen chloride) -> OCCl + O=[N+]([O-])c1cccnc1 (3-nitropyridine): ΔH 9.9 kcal/mol
  broken: C-C in O=[N+]([O-])c1ccc(CO)nc1 98.5, Cl-H in Cl (hydrogen chloride) 103.0
  formed: C-Cl in OCCl 83.2, C-H in O=[N+]([O-])c1cccnc1 (3-nitropyridine) 108.4